Calculated isomers of C8H10N2O2 (gas phase, 298.15 K, ±0.5 kcal/mol)

| isomer | enthalpy above the lowest of these (kcal/mol) |
| --- | --- |
| COc1ccnc(NC(C)=O)c1 | 3.7 |
| COc1cc(NC(C)=O)ccn1 | 4.0 |
| CC(C)c1ccnc([N+](=O)[O-])c1 | 71.8 |
| COC(=O)c1cc(CN)ccn1 | 12.3 |
| CC(=O)Nc1cc(CO)ccn1 | 0.0 |